## Bonds broken and formed, computed (isolated molecules, 298.15 K, bond dissociation enthalpies in kJ/mol, from a machine-learned potential, ±2 kJ/mol)

N#Cc1ccc(CC(O)Br)cc1 + C → CC(Br)Cc1ccc(C#N)cc1 + O; broken C-O in N#Cc1ccc(CC(O)Br)cc1 406.0, C-H in C 438.0; formed C-C in CC(Br)Cc1ccc(C#N)cc1 377.3, O-H in O 496.4; ΔH 844.0 - 873.7 = -29.7 kJ/mol

NC(=O)C(O)C[N+](=O)[O-] + N → NC(=O)C(N)(O)C[N+](=O)[O-] + [H][H]; broken C-H in NC(=O)C(O)C[N+](=O)[O-] 358.9, N-H in N 448.6; formed C-N in NC(=O)C(N)(O)C[N+](=O)[O-] 329.7, H-H in [H][H] 435.4; ΔH 807.5 - 765.1 = 42.4 kJ/mol

NC(=O)CC(N)O + F → NC(O)CF + NC=O; broken C-C in NC(=O)CC(N)O 382.0, F-H in F 570.3; formed C-F in NC(O)CF 477.8, C-H in NC=O 392.6; ΔH 952.3 - 870.4 = 81.9 kJ/mol

NC(=O)CC(O)F + [H][H] → CC(N)=O + OCF; broken C-C in NC(=O)CC(O)F 382.9, H-H in [H][H] 435.4; formed C-H in CC(N)=O 412.2, C-H in OCF 412.1; ΔH 818.3 - 824.3 = -6.0 kJ/mol

NC(=O)CC(O)c1ccc(F)cc1 + ClCl → NC(=O)CC(O)c1ccc(F)cc1Cl + Cl; broken C-H in NC(=O)CC(O)c1ccc(F)cc1 470.1, Cl-Cl in ClCl 242.0; formed C-Cl in NC(=O)CC(O)c1ccc(F)cc1Cl 404.9, H-Cl in Cl 431.1; ΔH 712.1 - 836.0 = -123.9 kJ/mol